Computed heats of reaction (gas phase, 298.15 K, from a machine-learned potential, ±2 kJ/mol)

| reaction | reaction enthalpy (kJ/mol) | Gibbs energy of reaction (kJ/mol) |
| --- | --- | --- |
| COC(=O)O + methanol (CO) = dimethyl carbonate (COC(=O)OC) + water (O) | -19 | -13 |
| COC(=O)O + water (O) = methanol (CO) + O=C(O)O | 20 | 17 |
| CCN1CCN(C)CC1 + methane (C) = ethane (CC) + CN1CCN(C)CC1 | 14 | 13 |
| CCN1CCN(C)CC1 + chlorine (ClCl) = CCN1CCN(C)C(Cl)C1 + hydrogen chloride (Cl) | -146 | -144 |
| ClCC=CCC1CC1 + water (O) = OCC=CCC1CC1 + hydrogen chloride (Cl) | 25 | 27 |
| ClCC=CCC1CC1 + water (O) = OC(CCCl)CC1CC1 | -49 | -1 |
| C=CC=CC=C + water (O) = C=CCC(O)C=C | -7 | 38 |
| C=CC=CC=C + hydrogen bromide (Br) = C=CC=CCCBr | -51 | -10 |
| NNc1ccnnc1 + nitric acid (O[N+](=O)[O-]) = NNc1cnncc1[N+](=O)[O-] + water (O) | -122 | -117 |
| NNc1ccnnc1 + nitric acid (O[N+](=O)[O-]) = NNc1ccnnc1[N+](=O)[O-] + water (O) | -119 | -114 |
| CCN1CCC(O)C1 = CCN1CCC(=O)C1 + hydrogen ([H][H]) | 58 | 21 |
| CCN1CCC(O)C1 = CCN1C=CCC1 + water (O) | 31 | -16 |
| C[N+]([O-])=CC(F)F + methane (C) = CC=[N+](C)[O-] + FCF | 9 | 2 |
| C[N+]([O-])=CC(F)F + chlorine (ClCl) = [O-][N+](=CC(F)F)CCl + hydrogen chloride (Cl) | -102 | -100 |
| OCc1ccncc1S + nitric acid (O[N+](=O)[O-]) = O=[N+]([O-])c1nccc(CO)c1S + water (O) | -110 | -106 |
| OCc1ccncc1S + methane (C) = methanol (CO) + Cc1ccncc1S | 21 | 10 |